**Calculated isomers of C8H15ClN2 (isolated molecules, 298.15 K, from a machine-learned potential, ±2 kJ/mol)**

| isomer | ΔH relative to the lowest isomer listed (kJ/mol) |
| --- | --- |
| Cl[C@H]1CC[C@H]2CNCC[C@@H]2N1 | 0 |
| CC(C)(C)[C@](N)(C#N)CCCl | 31 |
| C[C@]12NCC[C@H]1CNC[C@H]2Cl | 35 |
| C=C[C@H](N/C=C\CCl)N(C)C | 195 |